Reaction energies, computed (gas phase, 298.15 K, from a machine-learned potential, ±2 kJ/mol)

reaction: ΔH (kJ/mol), ΔG (kJ/mol), log10 K
- S=CCCCl + ClCl ⇌ S=CCC(Cl)Cl + Cl: -110.8, -108.3, 19.0
- S=CCCCl + O ⇌ OCCC=S + Cl: 22.6, 24.0, -4.2
- S=CCCc1ccccc1 + ClCl ⇌ S=CCCc1ccccc1Cl + Cl: -126.0, -123.6, 21.7
- S=CCCc1ccccc1 + O[N+](=O)[O-] ⇌ O=[N+]([O-])c1cccc(CCC=S)c1 + O: -127.1, -122.1, 21.4
- S=CCS + C ⇌ C=S + CCS: 33.4, 28.5, -5.0
- S=CCS + C ⇌ CC=S + CS: 12.6, 4.5, -0.8
- S=CCc1ccc(Cl)cc1 + O[N+](=O)[O-] ⇌ O=[N+]([O-])c1cc(Cl)ccc1CC=S + O: -112.1, -104.5, 18.3
- S=CCc1ccc(Cl)cc1 + C ⇌ CC=S + Cc1ccc(Cl)cc1: 7.5, -3.9, 0.7